Conformers of C[C@H]1C[C@@H](C#N)C[C@H]2[N@](C(C)(C)C)[C@]12CO, computed (gas phase, atoms numbered as in the SMILES, hydrogens last, from a machine-learned potential, ±0.4 kJ/mol)

{"conformer": "1", "shape": "C8-N9-C10-C11 75°; N9-C14-C15-O16 24°; C14-C15-O16-H38 -28°; C1 on C2 equatorial; C5 on C4 equatorial; N9 on C8 equatorial; N9 on C14 equatorial; C15 on C14 axial; hydrogen bond O16-H···N9 1.95 Å", "energy_above_the_lowest_kj_per_mol": 0.0}
{"conformer": "2", "shape": "C8-N9-C10-C11 -48°; N9-C14-C15-O16 -70°; C14-C15-O16-H38 59°; C1 on C2 equatorial; C5 on C4 equatorial; N9 on C8 equatorial; N9 on C14 equatorial; C15 on C14 axial", "energy_above_the_lowest_kj_per_mol": 6.5}